Isomers, calculated (gas phase, 298.15 K, machine-learned potential, ±0.3 kcal/mol)

**C13H15BrClF2N3O2**

isomer,relative enthalpy (kcal/mol)
C#C[C@@](C)(C(=O)NC)[C@H]1NC[C@@](Br)(NO)[C@@]1(Cl)C#CC(F)F,1.9
C#C[C@@](C)(C(=O)NC)[C@@H]1NC[C@](Br)(NO)[C@]1(Cl)C#CC(F)F,0.9
C#C[C@@](C)(C(=O)NC)[C@@H]1NC[C@](Br)(NO)[C@@]1(Cl)C#CC(F)F,3.9
C#C[C@@](C)(C(=O)NC)[C@@H]1NC[C@@](Br)(NO)[C@]1(Cl)C#CC(F)F,0.0

**C10H15NO2**

isomer,relative enthalpy (kcal/mol)
CC(=O)C/C=C(/NC(C)=O)C1CC1,2.6
CC(=O)C/C=C(\NC(C)=O)C1CC1,0.0

**C17H24ClN3OS**

isomer,relative enthalpy (kcal/mol)
C#C[C@@H]1[C@H]2[C@@H](/C=N/O)CCN[C@]2(Cl)CC[C@@H]1N[C@@H]1CC[C@@H]2S[C@@H]21,3.5
C#C[C@@H]1[C@H]2[C@@H](/C=N/O)CCN[C@]2(Cl)CC[C@H]1N[C@@H]1CC[C@H]2S[C@@H]12,0.0
C#C[C@@H]1[C@@H]2[C@H](/C=N\O)CCN[C@@]2(Cl)CC[C@H]1N[C@@H]1CC[C@H]2S[C@@H]12,15.2